## Conformers of CC(C)[C@@H](O)/C=C/[S@](C)=O (computed, isolated molecules, atoms numbered as in the SMILES, hydrogens last, ±0.4 kJ/mol)

conformer: shape | relative energy (kJ/mol)
1: C1-C2-C4-O5 -60°; C2-C4-O5-H19 -60°; C2-C4-C6-C7 -123°; C6-C7-S8-C9 117° | 0.00
2: C1-C2-C4-O5 172°; C2-C4-O5-H19 -55°; C2-C4-C6-C7 -120°; C6-C7-S8-C9 117° | 0.64
3: C1-C2-C4-O5 59°; C2-C4-O5-H19 174°; C2-C4-C6-C7 123°; C6-C7-S8-C9 118° | 1.88
4: C1-C2-C4-O5 -61°; C2-C4-O5-H19 177°; C2-C4-C6-C7 113°; C6-C7-S8-C9 118° | 4.76
5: C1-C2-C4-O5 -61°; C2-C4-O5-H19 -174°; C2-C4-C6-C7 -111°; C6-C7-S8-C9 -123° | 7.64